Calculated positions (pm), relaxed molecules. Atoms in the order of the SMILES, hydrogens last

**COC(=O)CCCO**

Bonds of each atom but hydrogen, with their lengths:
C1: O2 143.3, H9 108.5, H10 108.6, H11 108.7
O2: C1 143.3, C3 133.6
C3: O2 133.6, O4 121.2, C5 150.1
O4: C3 121.2
C5: C3 150.1, C6 153.6, H12 108.7, H13 108.9
C6: C5 153.6, C7 152.5, H14 109.0, H15 109.2
C7: C6 152.5, O8 141.4, H16 109.2, H17 108.9
O8: C7 141.4, H18 96.4

Double bond: C3=O4

atom	x (pm)	y (pm)	z (pm)
C1	197.1	-7.7	214.6
O2	82.9	59.3	159.7
C3	0.8	-19.1	89.2
O4	20.4	-137.6	73.3
C5	-114.1	56.3	28.9
C6	-87.9	90.7	-118.5
C7	-42.1	-29.0	-201.1
O8	-124.0	-142.8	-182.5
H9	253.4	68.9	266.8
H10	165.5	-85.8	283.2
H11	256.5	-52.0	135.1
H12	-132.6	147.0	85.8
H13	-201.6	-8.2	35.0
H14	-180.7	130.1	-159.9
H15	-12.6	169.4	-125.8
H16	61.9	-53.0	-177.8
H17	-46.7	-3.7	-306.9
H18	-96.2	-182.7	-99.3

**CC#C/C=N\C(=O)CC1CC1**

Bonds of each atom but hydrogen, with their lengths:
C1: C2 145.7, H12 108.8, H13 108.8, H14 108.8
C2: C1 145.7, C3 120.8
C3: C2 120.8, C4 143.2
C4: C3 143.2, N5 127.6, H15 108.5
N5: C4 127.6, C6 141.4
C6: N5 141.4, O7 120.4, C8 151.2
O7: C6 120.4
C8: C6 151.2, C9 150.0, H16 109.2, H17 109.3
C9: C8 150.0, C10 149.9, C11 150.1, H18 108.1
C10: C9 149.9, C11 150.7, H19 107.8, H20 108.2
C11: C9 150.1, C10 150.7, H21 107.9, H22 108.1

Double bonds: C4=N5, C6=O7
Triple bond: C2#C3

C4=N5 Z: C3 and C6 on the same side

atom	x (pm)	y (pm)	z (pm)
C1	122.9	161.6	-261.3
C2	142.9	29.5	-203.2
C3	157.9	-80.3	-155.0
C4	171.9	-209.1	-93.9
N5	86.1	-261.5	-15.3
C6	-32.4	-189.7	13.0
O7	-132.6	-205.5	-51.9
C8	-22.5	-102.2	135.9
C9	-141.2	-11.8	151.7
C10	-142.4	118.4	77.4
C11	-124.4	117.0	227.0
H12	171.0	168.4	-358.6
H13	165.4	238.1	-196.6
H14	16.7	181.8	-273.5
H15	262.1	-265.3	-115.6
H16	69.5	-43.8	128.4
H17	-9.9	-168.3	222.0
H18	-236.4	-62.1	161.2
H19	-236.4	153.2	37.7
H20	-55.8	140.9	16.6
H21	-206.4	151.3	288.1
H22	-26.1	139.6	265.9

**COC[C@H]1C(=O)N[C@H]1c1ccco1**

Bonds of each atom but hydrogen, with their lengths:
C1: O2 141.0, H14 109.3, H15 109.5, H16 108.5
O2: C1 141.0, C3 140.8
C3: O2 140.8, C4 150.3, H17 109.8, H18 109.6
C4: C3 150.3, C5 153.7, C8 156.9, H19 108.8
C5: C4 153.7, O6 120.2, N7 136.9
O6: C5 120.2
N7: C5 136.9, C8 146.1, H20 100.7
C8: C4 156.9, N7 146.1, C9 148.2, H21 108.9
C9: C8 148.2, C10 135.7, O13 135.9
C10: C9 135.7, C11 143.4, H22 107.6
C11: C10 143.4, C12 135.5, H23 107.5
C12: C11 135.5, O13 135.9, H24 107.4
O13: C9 135.9, C12 135.9

Double bond: C5=O6
Aromatic bonds: C9:C10, C9:O13, C10:C11, C11:C12, C12:O13

atom	x (pm)	y (pm)	z (pm)
C1	-92.3	-218.0	166.3
O2	-115.5	-82.2	136.3
C3	-1.9	-3.4	162.9
C4	-29.4	135.8	113.3
C5	91.3	230.9	117.1
O6	161.0	278.0	202.9
N7	91.0	242.3	-19.3
C8	-27.1	159.3	-41.8
C9	-3.4	43.0	-130.6
C10	108.2	-24.7	-167.6
C11	63.6	-131.7	-252.0
C12	-71.2	-119.7	-259.3
O13	-113.8	-13.3	-186.3
H14	-66.4	-231.3	271.7
H15	-11.3	-258.3	104.7
H16	-184.0	-272.0	144.9
H17	85.9	-45.3	112.1
H18	19.6	-0.4	270.3
H19	-118.0	177.0	161.2
H20	143.3	302.1	-81.2
H21	-114.3	214.7	-76.3
H22	209.2	-1.3	-138.7
H23	123.7	-206.3	-300.7
H24	-147.7	-175.2	-310.3